**Computed torsional profiles of O=C[C@@H]1CN1 (isolated molecules, the rest relaxed at each angle, atoms numbered as in the SMILES, hydrogens last, ±0.1 kcal/mol)**

| O1-C2-C3-C4 angle (degrees) | relative energy (kcal/mol) |
| --- | --- |
| 0 | 3.1 |
| 30 | 2.9 |
| 60 | 3.5 |
| 90 | 4.7 |
| 120 | 6.3 |
| 150 | 5.5 |
| 180 | 2.0 |
| 210 | 0.1 |
| 240 | 0.5 |
| 270 | 2.7 |
| 300 | 4.2 |
| 330 | 3.7 |